Deprotonation enthalpies, computed (isolated molecules, 298.15 K, ±2 kJ/mol)

**CSCC(C)CC(=O)O**

ion formed,atom,deprotonation enthalpy (kJ/mol)
CSCC(C)[CH-]C(=O)O,C,1517

**C=CC(C=O)c1ccc(OC)cc1**

ion formed,atom,deprotonation enthalpy (kJ/mol)
C=C[C-](C=O)c1ccc(OC)cc1,C,1431